Calculated enthalpies of homolysis of C#CNC(C)=O (acetamidoacetylene) (isolated molecules, 298.15 K, from a machine-learned potential, ±1.8 kJ/mol)

bond	radicals formed	enthalpy of homolysis (kJ/mol)
C-N	C#C[NH] + C[C]=O (acetyl radical)	328.8
C-C	C#CN[C]=O + [CH3] (methyl radical)	384.8
N-H	C#C[N]C(C)=O + [H] (hydrogen atom)	397.6
C-H	C#CNC([CH2])=O + [H] (hydrogen atom)	412.3
C-H	[C]#CNC(C)=O + [H] (hydrogen atom)	510.7
C-N	[C]#C + CC([NH])=O	528.0